Computed enthalpies of isomers of C9H19NO (gas phase, 298.15 K, ±0.009 eV)

isomer	relative enthalpy (eV)
CN(C)[C@@H]1CCC[C@@H](CO)C1	0.000
CN(C)[C@@H]1CCC[C@H](CO)C1	0.007